## Calculated bonds broken and formed (gas phase, 298.15 K, bond dissociation enthalpies in kcal/mol, from a machine-learned potential, ±0.6 kcal/mol)

CC(=O)OCOC(=O)C(O)C1CC1 + C -> COCOC(C)=O + O=CC(O)C1CC1: ΔH 29.3 kcal/mol
  broken: O-C in CC(=O)OCOC(=O)C(O)C1CC1 98.6, C-H in C 104.7
  formed: O-C in COCOC(C)=O 82.2, C-H in O=CC(O)C1CC1 91.8